## Isomers, computed (gas phase, 298.15 K, machine-learned potential, ±0.8 kJ/mol)

### C9H18Si

isomer	relative enthalpy (kJ/mol)
C=C(C)/C=C(\C)[Si](C)(C)C	0
C=C(C)/C=C(/C)[Si](C)(C)C	6

### C6H10O3

isomer	relative enthalpy (kJ/mol)
COCC/C(O)=C/C=O	0
COCC/C(O)=C\C=O	25